Calculated enthalpies of isomers (isolated molecules, 298.15 K)

**C11H13ClO (±0.01 eV)**

isomer: relative enthalpy (eV)
Cl[C@@H]1CC[C@@H](Oc2ccccc2)C1: 0.000
Cl[C@@H]1CC[C@H](Oc2ccccc2)C1: 0.045

**C15H15FN2 (±0.03 eV)**

C/N=C(\Cc1ccc(N)cc1)c1ccc(F)cc1: 0.000
CN(/C=C/c1ccc(F)cc1)Cc1ccncc1: 0.626

**C6H10O2 (±0.008 eV)**

COC/C=C(\C)C=O: 0.000
COC/C=C(/C)C=O: 0.109